Reaction enthalpies from bond strengths (computed, isolated molecules, 298.15 K, bond dissociation enthalpies in kJ/mol, machine-learned potential, ±1.8 kJ/mol)

CNC(=O)CCl + methane, C → CC(=O)CCl + methylamine, CN; broken C-N in CNC(=O)CCl 413.3, C-H in methane, C 438.0; formed C-C in CC(=O)CCl 354.7, N-H in methylamine, CN 416.3; ΔH 851.3 - 771.0 = 80.3 kJ/mol